Bond dissociation enthalpies, computed (gas phase, 298.15 K, some bonds left out, ±2 kJ/mol):

CN(C)C=CCc1ccccc1:

| bond | radicals formed | bond dissociation enthalpy (kJ/mol) |
| --- | --- | --- |
| C-N | [CH3] + C[N]C=CCc1ccccc1 | 279 |
| C-H | CN(C)C=C[CH]c1ccccc1 + [H] | 317 |
| C-C | [CH2]C=CN(C)C + [c]1ccccc1 | 361 |
| C-C | [CH]=CN(C)C + [CH2]c1ccccc1 | 373 |
| C-H | [CH2]N(C)C=CCc1ccccc1 + [H] | 380 |
| C-N | C[N]C + [CH]=CCc1ccccc1 | 400 |
| C-H | CN(C)[C]=CCc1ccccc1 + [H] | 446 |
| C-H | CN(C)C=[C]Cc1ccccc1 + [H] | 460 |
| C-H | CN(C)C=CCc1c[c]ccc1 + [H] | 469 |
| C-H | CN(C)C=CCc1[c]cccc1 + [H] | 470 |
| C-H | CN(C)C=CCc1cc[c]cc1 + [H] | 472 |

CC(C)CCC(C)C:

| bond | radicals formed | bond dissociation enthalpy (kJ/mol) |
| --- | --- | --- |
| C-C | C[CH]C + [CH2]CC(C)C | 364 |
| C-C | [CH3] + C[CH]CCC(C)C | 368 |
| C-C | [CH2]C(C)C + [CH2]C(C)C | 370 |
| C-H | C[C](C)CCC(C)C + [H] | 404 |
| C-H | CC(C)[CH]CC(C)C + [H] | 413 |
| C-H | [CH2]C(C)CCC(C)C + [H] | 426 |

O=C1NC(=O)C(O)N1:

| bond | radicals formed | bond dissociation enthalpy (kJ/mol) |
| --- | --- | --- |
| C-H | O=C1N[C](O)C(=O)N1 + [H] | 342 |
| C-O | O=C1[CH]NC(=O)N1 + [OH] | 342 |
| O-H | [O]C1NC(=O)NC1=O + [H] | 447 |
| N-H | O=C1[N]C(O)C(=O)N1 + [H] | 462 |
| N-H | O=C1[N]C(=O)C(O)N1 + [H] | 502 |

N#CCCC(=O)C=C[SiH3]:

| bond | radicals formed | bond dissociation enthalpy (kJ/mol) |
| --- | --- | --- |
| C-C | [CH2]C#N + [CH2]C(=O)C=C[SiH3] | 322 |
| C-C | [CH2]CC#N + O=[C]C=C[SiH3] | 360 |
| C-H | N#CC[CH]C(=O)C=C[SiH3] + [H] | 390 |
| C-H | N#C[CH]CC(=O)C=C[SiH3] + [H] | 391 |
| C-C | N#CCC[C]=O + [CH]=C[SiH3] | 396 |
| C-Si | [CH]=CC(=O)CCC#N + [SiH3] | 406 |
| C-H | N#CCCC(=O)C=[C][SiH3] + [H] | 432 |
| C-H | N#CCCC(=O)[C]=C[SiH3] + [H] | 454 |
| C-C | [C]#N + [CH2]CC(=O)C=C[SiH3] | 504 |

NC(=O)C(F)NC(=O)c1ccccc1:

| bond | radicals formed | bond dissociation enthalpy (kJ/mol) |
| --- | --- | --- |
| C-C | N[C]=O + O=C(N[CH]F)c1ccccc1 | 363 |
| C-N | NC(=O)[CH]F + [NH]C(=O)c1ccccc1 | 393 |
| C-N | [NH]C(F)C(N)=O + O=[C]c1ccccc1 | 399 |
| C-F | NC(=O)[CH]NC(=O)c1ccccc1 + [F] | 414 |
| C-C | NC(=O)C(F)N[C]=O + [c]1ccccc1 | 431 |
| C-N | [NH2] + O=[C]C(F)NC(=O)c1ccccc1 | 438 |
| N-H | NC(=O)C(F)[N]C(=O)c1ccccc1 + [H] | 464 |
| C-H | NC(=O)C(F)NC(=O)c1[c]cccc1 + [H] | 466 |
| C-H | NC(=O)C(F)NC(=O)c1cc[c]cc1 + [H] | 473 |
| C-H | NC(=O)C(F)NC(=O)c1c[c]ccc1 + [H] | 473 |
| N-H | [NH]C(=O)C(F)NC(=O)c1ccccc1 + [H] | 485 |

C#CC(C)CCl:

| bond | radicals formed | bond dissociation enthalpy (kJ/mol) |
| --- | --- | --- |
| C-C | C#C[CH]C + [CH2]Cl | 320 |
| C-C | C#C[CH]CCl + [CH3] | 331 |
| C-Cl | C#CC([CH2])C + [Cl] | 359 |
| C-H | C#C[C](C)CCl + [H] | 364 |
| C-H | C#CC(C)[CH]Cl + [H] | 413 |
| C-H | C#CC([CH2])CCl + [H] | 431 |
| C-C | [C]#C + C[CH]CCl | 510 |
| C-H | [C]#CC(C)CCl + [H] | 558 |

CC(C)CNC(=O)C(N)F:

| bond | radicals formed | bond dissociation enthalpy (kJ/mol) |
| --- | --- | --- |
| C-C | C[CH]C + [CH2]NC(=O)C(N)F | 344 |
| C-C | CC(C)CN[C]=O + N[CH]F | 360 |
| C-N | CC(C)CNC(=O)[CH]F + [NH2] | 370 |
| C-H | CC(C)CNC(=O)[C](N)F + [H] | 370 |
| C-C | [CH3] + C[CH]CNC(=O)C(N)F | 377 |
| C-H | CC(C)[CH]NC(=O)C(N)F + [H] | 393 |
| C-H | C[C](C)CNC(=O)C(N)F + [H] | 408 |
| C-N | [CH2]C(C)C + [NH]C(=O)C(N)F | 413 |
| C-N | CC(C)C[NH] + NC(F)[C]=O | 415 |
| N-H | CC(C)CNC(=O)C([NH])F + [H] | 425 |
| C-H | [CH2]C(C)CNC(=O)C(N)F + [H] | 428 |
| C-F | CC(C)CNC(=O)[CH]N + [F] | 440 |
| N-H | CC(C)C[N]C(=O)C(N)F + [H] | 454 |

COc1cc(CCO)n[nH]1:

| bond | radicals formed | bond dissociation enthalpy (kJ/mol) |
| --- | --- | --- |
| C-O | [CH3] + [O]c1cc(CCO)n[nH]1 | 234 |
| C-C | [CH2]c1cc(OC)[nH]n1 + [CH2]O | 330 |
| C-H | COc1cc([CH]CO)n[nH]1 + [H] | 380 |
| N-H | COC1=CC(CCO)=N[N]1 + [H] | 395 |
| C-H | COc1cc(C[CH]O)n[nH]1 + [H] | 396 |
| C-O | [CH2]Cc1cc(OC)[nH]n1 + [OH] | 406 |
| C-H | [CH2]Oc1cc(CCO)n[nH]1 + [H] | 415 |
| O-H | COc1cc(CC[O])n[nH]1 + [H] | 447 |
| C-O | C[O] + OCCc1c[c][nH]n1 | 451 |
| C-C | COc1c[c]n[nH]1 + [CH2]CO | 465 |
| C-H | COc1[c]c(CCO)n[nH]1 + [H] | 506 |